## Enthalpies of isomers (computed, isolated molecules, 298.15 K, from a machine-learned potential, ±0.2 kcal/mol)

### C5H6N2O2

| isomer | enthalpy above the lowest of these (kcal/mol) |
| --- | --- |
| Cc1ccc([N+](=O)[O-])[nH]1 | 64.4 |
| C=C(C)N(C#N)C(=O)O | 14.4 |
| NC(=O)c1ccc(N)o1 | 0.0 |

### C7H5F4NO4S

| isomer | enthalpy above the lowest of these (kcal/mol) |
| --- | --- |
| O=CNS(=O)(=O)[C@@]1(C#CC(F)(F)F)CO[C@@H]1F | 0.0 |
| O=CNS(=O)(=O)[C@@]1(C#CC(F)(F)F)CO[C@H]1F | 1.1 |

### C13H24

| isomer | enthalpy above the lowest of these (kcal/mol) |
| --- | --- |
| CC(C)(C)[C@@H]1CC[C@@H]2CCC[C@H]2C1 | 5.2 |
| CC(C)(C)[C@@H]1CC[C@H]2CCC[C@H]2C1 | 0.7 |
| CC(C)(C)[C@@H]1CC[C@H]2CCC[C@@H]2C1 | 0.0 |
| CC(C)(C)[C@@H]1CC[C@@H]2CCC[C@@H]2C1 | 0.4 |

### C10H15NO

| isomer | enthalpy above the lowest of these (kcal/mol) |
| --- | --- |
| C=CO[C@@H](/C=C/C(C)C)CC#N | 0.0 |
| C=CO[C@@H](/C=C\C(C)C)CC#N | 0.9 |